# Proton affinities, computed (isolated molecules, 298.15 K, from a machine-learned potential, ±0.5 kcal/mol)

## C=Cn1ccnn1

| ion formed | atom | proton affinity (kcal/mol) |
| --- | --- | --- |
| C=Cn1cc[nH+]n1 | N | 217.1 |

## C=Cn1cncc1SC

| ion formed | atom | proton affinity (kcal/mol) |
| --- | --- | --- |
| C=Cn1c[nH+]cc1SC | N | 228.0 |
| C=Cn1cncc1[SH+]C | S | 192.2 |